**Computed bond strengths (isolated molecules, 298.15 K, machine-learned potential, ±2 kJ/mol)**

**C=C(C)C1C2C(C=O)C12**

bond: radicals formed | bond dissociation enthalpy (kJ/mol)
C-C: C=[C]C1C2C(C=O)C12 + methyl radical, [CH3] | 419
C-C: C=[C]C + O=CC1C2[CH]C21 | 415
C-C: C=C(C)C1C2[CH]C21 + formyl radical, [CH]=O | 358
C-H: [CH]=C(C)C1C2C(C=O)C12 + hydrogen atom, [H] | 484
C-H: [CH2]C(=C)C1C2C(C=O)C12 + hydrogen atom, [H] | 374
C-H: C=C(C)[C]1C2C(C=O)C12 + hydrogen atom, [H] | 388
C-H: C=C(C)C1[C]2C(C=O)C21 + hydrogen atom, [H] | 472
C-H: C=C(C)C1C2[C](C=O)C21 + hydrogen atom, [H] | 392
C-H: C=C(C)C1C2C([C]=O)C12 + hydrogen atom, [H] | 379

**C=C(C)C1C2C(CO)C12**

C-C: C=[C]C1C2C(CO)C12 + methyl radical, [CH3] | 415
C-C: C=[C]C + OCC1C2[CH]C21 | 418
C-C: C=C(C)C1C2[CH]C21 + [CH2]O | 366
C-O: [CH2]C1C2C(C(=C)C)C12 + hydroxyl radical, [OH] | 379
C-H: [CH]=C(C)C1C2C(CO)C12 + hydrogen atom, [H] | 470
C-H: [CH2]C(=C)C1C2C(CO)C12 + hydrogen atom, [H] | 370
C-H: C=C(C)[C]1C2C(CO)C12 + hydrogen atom, [H] | 374
C-H: C=C(C)C1[C]2C(CO)C21 + hydrogen atom, [H] | 466
C-H: C=C(C)C1C2[C](CO)C21 + hydrogen atom, [H] | 417
C-H: C=C(C)C1C2C([CH]O)C12 + hydrogen atom, [H] | 390
O-H: C=C(C)C1C2C(C[O])C12 + hydrogen atom, [H] | 437

**C=CC1C2C(c3ccc(C#N)cc3)C12**

C-C: vinyl radical, [CH]=C + N#Cc1ccc(C2C3[CH]C32)cc1 | 428
C-C: C=CC1C2[CH]C21 + N#Cc1cc[c]cc1 | 440
C-C: C=CC1C2C(c3cc[c]cc3)C12 + [C]#N | 563
C-H: [CH]=CC1C2C(c3ccc(C#N)cc3)C12 + hydrogen atom, [H] | 468
C-H: C=[C]C1C2C(c3ccc(C#N)cc3)C12 + hydrogen atom, [H] | 451
C-H: C=C[C]1C2C1C2c1ccc(C#N)cc1 + hydrogen atom, [H] | 379
C-H: C=CC1[C]2C(c3ccc(C#N)cc3)C21 + hydrogen atom, [H] | 471
C-H: C=CC1C2[C](c3ccc(C#N)cc3)C12 + hydrogen atom, [H] | 382
C-H: C=CC1C2C(c3[c]cc(C#N)cc3)C12 + hydrogen atom, [H] | 473
C-H: C=CC1C2C(c3c[c]c(C#N)cc3)C12 + hydrogen atom, [H] | 479